Reaction thermochemistry (computed, gas phase, 298.15 K, machine-learned potential, ±0.03 eV)

reaction	type	heat of reaction (eV)	ΔG (eV)
C=COC(C=C)NC(C)=O + [H][H] = C=CC(NC(C)=O)OCC	hydrogenation of the C=C bond	-1.225	-0.890
C=COC(C=C)NC(C)=O + ClCl = C=COC(Cl)(C=C)NC(C)=O + Cl	chlorination of a saturated carbon	-1.108	-1.071
C=COC(C=C)OC(C)=O + BrBr = C=COC(OC(C)=O)C(Br)CBr	addition of bromine to the C=C bond	-1.224	-0.713
C=COC(C=C)OC(C)=O + [H][H] = C=COC(CC)OC(C)=O	hydrogenation of the C=C bond	-1.434	-1.049
C=COC(C=C)OC(F)(F)F + O = C=CC(OC(C)O)OC(F)(F)F	addition of water to the C=C bond	-0.848	-0.357
C=COC(C=C)OC(F)(F)F + C=CC=C = C=COC(OC(F)(F)F)C1CC=CCC1	Diels-Alder reaction with 1,3-butadiene	-1.844	-1.191